Proton affinities, calculated (gas phase, 298.15 K, machine-learned potential, ±0.6 kcal/mol)

COC(=O)CC(=O)c1cccc(C2CC2)c1

ion formed: atom; proton affinity (kcal/mol)
COC(=O)CC(=[OH+])c1cccc(C2CC2)c1: O; 218.1

Cc1cnc(C(=O)O)nc1

Cc1cnc(C(=O)O)[nH+]c1: N; 215.5
Cc1cnc(C(O)=[OH+])nc1: O; 206.6
Cc1cnc(C(=O)[OH2+])nc1: O; 183.8

COc1ccc(C=Cc2cccc(OC)c2)cc1

COc1ccc(C=Cc2cccc([OH+]C)c2)cc1: O; 191.7
COc1cccc(C=Cc2ccc([OH+]C)cc2)c1: O; 190.4